A relaxed molecule, calculated positions (Å). Atoms in the order of the SMILES, hydrogens last

C1: at (-0.657, 2.844, 2.790)
S2: at (-1.601, 1.966, 1.530)
C3: at (-0.285, 1.000, 0.853)
O4: at (0.094, -0.202, 1.533)
C5: at (-0.578, -0.308, 0.273)
C6: at (0.174, -0.930, -0.884)
C7: at (1.579, -0.357, -1.026)
C8: at (0.257, -2.433, -0.617)
C9: at (-0.631, -0.669, -2.155)
H10: at (-1.353, 3.492, 3.318)
H11: at (-0.221, 2.139, 3.493)
H12: at (0.120, 3.452, 2.335)
H13: at (0.559, 1.573, 0.486)
H14: at (-1.605, -0.656, 0.373)
H15: at (1.556, 0.685, -1.343)
H16: at (2.128, -0.920, -1.781)
H17: at (2.124, -0.425, -0.085)
H18: at (0.753, -2.938, -1.447)
H19: at (0.822, -2.629, 0.295)
H20: at (-0.738, -2.864, -0.502)
H21: at (-0.143, -1.136, -3.011)
H22: at (-0.715, 0.400, -2.352)
H23: at (-1.638, -1.081, -2.076)

Bonds of each atom but hydrogen, with their lengths:
C1: S2 1.803, H10 1.088, H11 1.087, H12 1.086
S2: C1 1.803, C3 1.767
C3: S2 1.767, O4 1.432, C5 1.461, H13 1.084
O4: C3 1.432, C5 1.432
C5: C3 1.461, O4 1.432, C6 1.514, H14 1.089
C6: C5 1.514, C7 1.524, C8 1.529, C9 1.527
C7: C6 1.524, H15 1.089, H16 1.090, H17 1.090
C8: C6 1.529, H18 1.091, H19 1.091, H20 1.090
C9: C6 1.527, H21 1.090, H22 1.090, H23 1.091

SMILES: CS[C@H]1O[C@@H]1C(C)(C)C